# Geometry of NC(=O)/C(=N/C1(C(F)(F)F)CCCC1)c1cncnn1, C11H12F3N5O, calculated (gas phase, Å, at the energy minimum)

Rotational constants (GHz): 0.508, 0.292, 0.214

32
C11H12F3N5O
N 1.472 -2.604 2.367
C 0.983 -1.378 2.605
O 0.918 -0.845 3.700
C 0.491 -0.645 1.365
N 0.668 -1.230 0.253
C 0.329 -0.735 -1.070
C 1.243 -1.564 -1.978
F 1.056 -2.877 -1.827
F 1.033 -1.285 -3.271
F 2.534 -1.316 -1.727
C -1.150 -1.019 -1.428
C -1.524 0.072 -2.430
C -0.791 1.308 -1.906
C 0.549 0.772 -1.380
C -0.135 0.676 1.661
C 0.535 1.662 2.405
N -0.046 2.815 2.665
C -1.297 2.930 2.191
N -1.977 2.025 1.504
N -1.375 0.862 1.233
H 1.830 -3.142 3.132
H 1.511 -2.935 1.419
H -1.289 -2.031 -1.801
H -1.734 -0.899 -0.518
H -1.168 -0.188 -3.426
H -2.601 0.216 -2.484
H -0.648 2.069 -2.671
H -1.367 1.753 -1.097
H 1.322 0.868 -2.140
H 0.908 1.308 -0.506
H 1.539 1.501 2.771
H -1.817 3.856 2.387